## Conformers, computed (isolated molecules, atoms numbered as in the SMILES, hydrogens last, ±0.1 kcal/mol)

### C#C[C@@H]1C[C@@H]1/C=C\c1ccccc1

{"conformer": "1", "shape": "C4-C5-C6-C7 126°; C6-C7-C8-C9 145°", "energy_above_the_lowest_kcal_per_mol": 0.00}
{"conformer": "2", "shape": "C4-C5-C6-C7 160°; C6-C7-C8-C9 41°", "energy_above_the_lowest_kcal_per_mol": 0.19}
{"conformer": "3", "shape": "C4-C5-C6-C7 53°; C6-C7-C8-C9 32°", "energy_above_the_lowest_kcal_per_mol": 1.36}
{"conformer": "4", "shape": "C4-C5-C6-C7 51°; C6-C7-C8-C9 34°", "energy_above_the_lowest_kcal_per_mol": 1.37}

### C#C[C@@H]1C[C@H]1/C=C/c1ccccc1

{"conformer": "1", "shape": "C4-C5-C6-C7 -19°; C6-C7-C8-C9 -10°", "energy_above_the_lowest_kcal_per_mol": 0.00}
{"conformer": "2", "shape": "C4-C5-C6-C7 95°; C6-C7-C8-C9 19°", "energy_above_the_lowest_kcal_per_mol": 0.43}

### C=CC1=C[C@@H](C(F)F)C1

{"conformer": "1", "shape": "C1-C2-C3-C4 179°; C4-C5-C6-F7 -72°", "energy_above_the_lowest_kcal_per_mol": 0.00}
{"conformer": "2", "shape": "C1-C2-C3-C4 179°; C4-C5-C6-F7 170°", "energy_above_the_lowest_kcal_per_mol": 0.85}
{"conformer": "3", "shape": "C1-C2-C3-C4 0°; C4-C5-C6-F7 -71°", "energy_above_the_lowest_kcal_per_mol": 2.69}
{"conformer": "4", "shape": "C1-C2-C3-C4 1°; C4-C5-C6-F7 49°", "energy_above_the_lowest_kcal_per_mol": 3.57}

### CN([C@@H]1CCCCN1)[C@@H]1CCC[C@@H](SC[C@H]2CCC[C@@H](N)CC2)N1

{"conformer": "1", "shape": "C1-N2-C3-C4 180°; C1-N2-C9-C10 55°; C12-C13-S14-C15 174°; C13-S14-C15-C16 97°; S14-C15-C16-C17 170°; N2 on C3 axial; N2 on C9 equatorial; S14 on C13 axial", "energy_above_the_lowest_kcal_per_mol": 0.00}
{"conformer": "2", "shape": "C1-N2-C3-C4 -174°; C1-N2-C9-C10 58°; C12-C13-S14-C15 -54°; C13-S14-C15-C16 -85°; S14-C15-C16-C17 65°; N2 on C3 equatorial; N2 on C9 equatorial; S14 on C13 axial; hydrogen bond N24-H···N8 2.17 Å", "energy_above_the_lowest_kcal_per_mol": 1.75}
{"conformer": "3", "shape": "C1-N2-C3-C4 -179°; C1-N2-C9-C10 56°; C12-C13-S14-C15 -59°; C13-S14-C15-C16 -54°; S14-C15-C16-C17 172°; N2 on C3 axial; N2 on C9 equatorial; S14 on C13 axial", "energy_above_the_lowest_kcal_per_mol": 2.08}
{"conformer": "4", "shape": "C1-N2-C3-C4 41°; C1-N2-C9-C10 -82°; C12-C13-S14-C15 -72°; C13-S14-C15-C16 -97°; S14-C15-C16-C17 66°; N2 on C3 equatorial; N2 on C9 equatorial; S14 on C13 axial", "energy_above_the_lowest_kcal_per_mol": 3.07}
{"conformer": "5", "shape": "C1-N2-C3-C4 -38°; C1-N2-C9-C10 70°; C12-C13-S14-C15 169°; C13-S14-C15-C16 59°; S14-C15-C16-C17 56°; N2 on C3 equatorial; N2 on C9 equatorial; S14 on C13 axial", "energy_above_the_lowest_kcal_per_mol": 4.08}

### CN([C@@H]1CCCCN1)[C@@H]1CCC[C@H](SC[C@@H]2CCC[C@H](N)CC2)N1

{"conformer": "1", "shape": "C1-N2-C3-C4 44°; C1-N2-C9-C10 -80°; C12-C13-S14-C15 -54°; C13-S14-C15-C16 -113°; S14-C15-C16-C17 -162°; N2 on C3 equatorial; N2 on C9 equatorial; S14 on C13 equatorial", "energy_above_the_lowest_kcal_per_mol": 0.00}
{"conformer": "2", "shape": "C1-N2-C3-C4 44°; C1-N2-C9-C10 -163°; C12-C13-S14-C15 -62°; C13-S14-C15-C16 -163°; S14-C15-C16-C17 -61°; hydrogen bond N8-H···N24 2.23 Å", "energy_above_the_lowest_kcal_per_mol": 9.33}
{"conformer": "3", "shape": "C1-N2-C3-C4 41°; C1-N2-C9-C10 52°; C12-C13-S14-C15 76°; C13-S14-C15-C16 178°; S14-C15-C16-C17 -64°", "energy_above_the_lowest_kcal_per_mol": 10.05}
{"conformer": "4", "shape": "C1-N2-C3-C4 42°; C1-N2-C9-C10 53°; C12-C13-S14-C15 92°; C13-S14-C15-C16 -70°; S14-C15-C16-C17 -58°", "energy_above_the_lowest_kcal_per_mol": 11.04}
{"conformer": "5", "shape": "C1-N2-C3-C4 41°; C1-N2-C9-C10 53°; C12-C13-S14-C15 71°; C13-S14-C15-C16 -105°; S14-C15-C16-C17 -62°", "energy_above_the_lowest_kcal_per_mol": 11.27}

### FC(F)[C@@H]1CS[C@@H]2CCN[C@@H]21

{"conformer": "1", "shape": "F1-C2-C4-C5 180°", "energy_above_the_lowest_kcal_per_mol": 0.00}
{"conformer": "2", "shape": "F1-C2-C4-C5 -66°", "energy_above_the_lowest_kcal_per_mol": 0.87}
{"conformer": "3", "shape": "F1-C2-C4-C5 -175°", "energy_above_the_lowest_kcal_per_mol": 2.66}
{"conformer": "4", "shape": "F1-C2-C4-C5 -71°", "energy_above_the_lowest_kcal_per_mol": 3.30}
{"conformer": "5", "shape": "F1-C2-C4-C5 176°", "energy_above_the_lowest_kcal_per_mol": 3.44}